Geometry and vibrations of CC[C@H](C1CCCCC1)[C@@H]1CCCC[C@@H]1CSC1CCCCC1, C22H40S (calculated, isolated molecules, Å, at the energy minimum):

Frequencies (harmonic, cm-1): 17, 23, 34, 48, 57, 84, 86, 110, 129, 139, 146, 165, 182, 192, 224, 231, 251, 257, 275, 282, 289, 308, 325, 354, 369, 380, 407, 430, 432, 446, 454, 464, 474, 515, 542, 548, 571, 578, 684, 706, 721, 761, 777, 784, 794, 795, 815, 823, 830, 856, 861, 870, 882, 886, 890, 895, 904, 915, 938, 943, 952, 978, 979, 1009, 1033, 1040, 1041, 1051, 1053, 1057, 1063, 1079, 1081, 1093, 1102, 1107, 1118, 1123, 1126, 1130, 1136, 1142, 1147, 1157, 1170, 1174, 1198, 1217, 1226, 1238, 1238, 1270, 1281, 1289, 1295, 1297, 1301, 1305, 1307, 1310, 1310, 1321, 1336, 1339, 1347, 1352, 1357, 1359, 1371, 1374, 1376, 1380, 1383, 1386, 1387, 1389, 1390, 1391, 1393, 1395, 1396, 1401, 1408, 1420, 1423, 1469, 1483, 1486, 1487, 1489, 1491, 1492, 1494, 1495, 1496, 1501, 1503, 1508, 1510, 1514, 1516, 1523, 1525, 2977, 3004, 3006, 3008, 3012, 3012, 3016, 3018, 3025, 3026, 3030, 3033, 3034, 3036, 3037, 3038, 3041, 3042, 3045, 3046, 3048, 3053, 3064, 3065, 3066, 3069, 3071, 3074, 3074, 3077, 3081, 3082, 3084, 3086, 3091, 3097, 3101, 3104, 3118, 3134
Zero-point energy: 369.6 kcal/mol
Entropy at 298.15 K (vibrations below 60 cm^-1 counted as 60): 671.2 J/(mol K)
Rotational constants (GHz): 0.292, 0.176, 0.125

63
CC[C@H](C1CCCCC1)[C@@H]1CCCC[C@@H]1CSC1CCCCC1 C22H40S
H 0.0647 -2.4195 0.4256
C -1.7258 -2.1094 1.6133
C 0.0793 1.9636 -0.7013
H 4.7272 -0.7910 -0.5514
H 2.2305 1.6962 1.7012
C -2.5865 2.1843 -3.7267
C 2.6068 -0.9962 -0.2542
H 3.5479 -0.4761 2.3985
C -3.8724 1.3739 -3.8594
H -0.4675 1.8525 -3.4218
C 1.2656 1.0322 -0.9319
H 2.4358 2.6269 -1.7630
C -0.1465 -0.9496 3.5482
C 0.5916 -1.3069 2.2367
C -1.5586 0.3347 -2.3294
H -2.4960 -3.4034 3.1723
H 0.5645 -0.6451 4.3164
H 2.5123 -1.5019 -1.2214
H 1.5408 -1.7791 2.5043
C -0.2295 -2.3630 1.4713
H -4.2302 1.0821 -1.7595
H 4.0889 0.3002 0.6599
H -1.9396 -1.0773 1.3270
H -2.6711 2.8579 -2.8710
C 0.9055 0.0041 1.4712
H -2.7808 -1.1200 -3.2947
H -0.0036 -3.3472 1.8912
H -2.2933 -2.7430 0.9301
H 3.6039 0.5340 -2.3320
H 2.6471 -0.3771 3.8968
C -1.3839 1.2688 -3.5259
C 1.3081 -0.2096 -0.0057
H -3.0058 -1.0658 -1.5506
H -2.4340 2.8031 -4.6121
H -3.8184 0.7597 -4.7642
H -3.0137 -1.7365 3.3136
H 2.7079 -1.7872 0.4920
H -0.3928 -2.9923 4.1578
C 2.9961 0.2030 3.0443
H 4.6641 1.5585 -1.3760
H -1.4102 -1.8760 5.0379
C -1.0126 -2.0994 4.0474
C -4.0767 0.4674 -2.6496
C -2.1608 -2.3702 3.0648
H -4.7277 2.0404 -3.9793
H -0.7330 -0.3791 -2.3001
H -1.2556 0.6418 -4.4153
H 3.6988 0.9451 3.4234
H 1.2290 1.3921 3.0847
H 0.1405 2.4319 0.2833
C 1.8367 0.8953 2.3247
H 1.1540 0.6173 -1.9427
H 0.4991 -0.8297 -0.3945
H -4.9742 -0.1398 -2.7763
H 2.7420 2.3751 -0.0592
H 0.1075 2.7709 -1.4354
C -2.8710 -0.4446 -2.4382
S -1.5645 1.2019 -0.7279
C 3.8777 -0.1488 -0.3107
H -0.7940 -0.0848 3.3670
C 2.5570 1.8532 -1.0003
C 3.7482 0.9670 -1.3368
H -0.0489 0.5348 1.4134